# Calculated bonds broken and formed (isolated molecules, 298.15 K, bond dissociation enthalpies in kJ/mol, ±2 kJ/mol)

CC#CC(N)(O)CC1CCC1 + C → CN + CC#CC(O)CC1CCC1: ΔH 53.5 kJ/mol
  broken: N-C in CC#CC(N)(O)CC1CCC1 315.4, C-H in C 438.0
  formed: N-C in CN 352.4, C-H in CC#CC(O)CC1CCC1 347.5